**Bond dissociation enthalpies (computed, isolated molecules, 298.15 K, ±1.9 kJ/mol)**

BrC=CC=CC1CO1

bond,radicals formed,bond dissociation enthalpy (kJ/mol)
C-Br,[Br] + [CH]=CC=CC1CO1,343
C-C,[CH]=CBr + [CH]=CC1CO1,490
C-C,[CH]=CC=CBr + [CH]1CO1,456
C-H,Br[C]=CC=CC1CO1 + [H],459
C-H,BrC=[C]C=CC1CO1 + [H],424
C-H,BrC=C[C]=CC1CO1 + [H],430
C-H,BrC=CC=[C]C1CO1 + [H],463
C-H,BrC=CC=C[C]1CO1 + [H],365
C-H,BrC=CC=CC1[CH]O1 + [H],434

BrC=CC=Cc1cccs1

bond,radicals formed,bond dissociation enthalpy (kJ/mol)
C-Br,[Br] + [CH]=CC=Cc1cccs1,342
C-C,[CH]=CBr + [CH]=Cc1cccs1,492
C-C,[CH]=CC=CBr + [c]1cccs1,521
C-H,Br[C]=CC=Cc1cccs1 + [H],460
C-H,BrC=[C]C=Cc1cccs1 + [H],406
C-H,BrC=C[C]=Cc1cccs1 + [H],431
C-H,BrC=CC=[C]c1cccs1 + [H],437
C-H,BrC=CC=Cc1[c]ccs1 + [H],484
C-H,BrC=CC=Cc1c[c]cs1 + [H],486
C-H,BrC=CC=Cc1cc[c]s1 + [H],492

C#CC=CC=CC#C

bond,radicals formed,bond dissociation enthalpy (kJ/mol)
C-C,[C]#C + [CH]=CC=CC#C,585
C-C,[CH]=CC#C + [CH]=CC#C,512
C-H,[C]#CC=CC=CC#C + [H],535
C-H,C#C[C]=CC=CC#C + [H],429
C-H,C#CC=[C]C=CC#C + [H],423

C#CC=CC=CC=C

bond,radicals formed,bond dissociation enthalpy (kJ/mol)
C-C,[C]#C + [CH]=CC=CC=C,586
C-C,[CH]=CC#C + [CH]=CC=C,508
C-C,[CH]=CC=CC#C + [CH]=C,493
C-H,[C]#CC=CC=CC=C + [H],529
C-H,C#C[C]=CC=CC=C + [H],429
C-H,C#CC=[C]C=CC=C + [H],418
C-H,C#CC=C[C]=CC=C + [H],418
C-H,C#CC=CC=[C]C=C + [H],434
C-H,C#CC=CC=C[C]=C + [H],399
C-H,[CH]=CC=CC=CC#C + [H],469